Bonds broken and formed, calculated (gas phase, 298.15 K, bond dissociation enthalpies in kcal/mol, from a machine-learned potential, ±0.5 kcal/mol)

Nc1c[nH]c2cc(F)ccc12 + CCl (chloromethane) -> Cc1c[nH]c2cc(F)ccc12 + NCl
Broken: C-N in Nc1c[nH]c2cc(F)ccc12 106.7, C-Cl in CCl (chloromethane) 83.6
Formed: C-C in Cc1c[nH]c2cc(F)ccc12 110.7, N-Cl in NCl 61.3
ΔH = 190.3 - 172.0 = 18.3 kcal/mol

CC(CC(=O)O)O[N+](=O)[O-] + ClCl (chlorine) -> CC(O[N+](=O)[O-])C(Cl)C(=O)O + Cl (hydrogen chloride)
Broken: C-H in CC(CC(=O)O)O[N+](=O)[O-] 96.0, Cl-Cl in ClCl (chlorine) 57.8
Formed: C-Cl in CC(O[N+](=O)[O-])C(Cl)C(=O)O 73.6, H-Cl in Cl (hydrogen chloride) 103.0
ΔH = 153.8 - 176.6 = -22.8 kcal/mol

CNc1cccnc1F + Cl (hydrogen chloride) -> CNc1ccc(Cl)nc1F + [H][H] (hydrogen)
Broken: C-H in CNc1cccnc1F 110.3, Cl-H in Cl (hydrogen chloride) 103.0
Formed: C-Cl in CNc1ccc(Cl)nc1F 94.5, H-H in [H][H] (hydrogen) 104.1
ΔH = 213.3 - 198.6 = 14.7 kcal/mol